Computed effects of one substituent (isolated molecules, 298.15 K, ±0.5 kcal/mol)

Bond dissociation enthalpy

substituent: molecule | product | bond dissociation enthalpy (kcal/mol)
- methylthio: CSCCCCC[N+](=O)[O-] | [CH2]SC + [CH2]CCC[N+](=O)[O-] | 81.7
- ethynyl: C#CCCCCC[N+](=O)[O-] | C#C[CH2] + [CH2]CCC[N+](=O)[O-] | 78.6
- mercapto: O=[N+]([O-])CCCCCS | [CH2]CCC[N+](=O)[O-] + [CH2]S | 83.1
- ethyl: CCCCCCC[N+](=O)[O-] | [CH2]CC + [CH2]CCC[N+](=O)[O-] | 88.8
- acetyl: CC(=O)CCCCC[N+](=O)[O-] | [CH2]C(C)=O + [CH2]CCC[N+](=O)[O-] | 84.6
- benzyl: O=[N+]([O-])CCCCCCc1ccccc1 | [CH2]CCC[N+](=O)[O-] + [CH2]Cc1ccccc1 | 90.1
- formyl: O=CCCCCC[N+](=O)[O-] | [CH2]C=O + [CH2]CCC[N+](=O)[O-] | 82.9
- phenyl: O=[N+]([O-])CCCCCc1ccccc1 | [CH2]CCC[N+](=O)[O-] + [CH2]c1ccccc1 | 77.7

- trifluoromethoxy: FC(F)(F)Oc1cc(C2CC2)no1 | FC(F)(F)Oc1[c]c(C2CC2)no1 + [H] | 122.3
- 4-(trifluoromethyl)phenyl: FC(F)(F)c1ccc(-c2cc(C3CC3)no2)cc1 | FC(F)(F)c1ccc(-c2[c]c(C3CC3)no2)cc1 + [H] | 120.4
- cyclopropyl: c1c(C2CC2)noc1C1CC1 | [c]1c(C2CC2)noc1C1CC1 + [H] | 120.5
- dimethylamino: CN(C)c1cc(C2CC2)no1 | CN(C)c1[c]c(C2CC2)no1 + [H] | 120.7
- 2-oxopropyl: CC(=O)Cc1cc(C2CC2)no1 | CC(=O)Cc1[c]c(C2CC2)no1 + [H] | 120.8
- mercapto: Sc1cc(C2CC2)no1 | Sc1[c]c(C2CC2)no1 + [H] | 121.6
- H: c1cc(C2CC2)no1 | [c]1conc1C1CC1 + [H] | 120.9
- tert-butyl: CC(C)(C)c1cc(C2CC2)no1 | CC(C)(C)c1[c]c(C2CC2)no1 + [H] | 120.0

Deprotonation enthalpy

substituent: molecule | product | deprotonation enthalpy (kcal/mol)
- H: CS(=O)NC(N)=S | CS(=O)NC([NH-])=S | 335.1
- bromo: CS(=O)NC(=S)NBr | CS(=O)NC(=S)[N-]Br | 321.2
- 2-thienyl: CS(=O)NC(=S)Nc1cccs1 | CS(=O)NC(=S)[N-]c1cccs1 | 325.1
- isopropenyl: C=C(C)NC(=S)NS(C)=O | C=C(C)[N-]C(=S)NS(C)=O | 331.1
- 4-methoxyphenyl: COc1ccc(NC(=S)NS(C)=O)cc1 | COc1ccc([N-]C(=S)NS(C)=O)cc1 | 330.3
- hydroxymethyl: CS(=O)NC(=S)NCO | CS(=O)NC(=S)[N-]CO | 330.5
- ethynyl: C#CNC(=S)NS(C)=O | C#C[N-]C(=S)NS(C)=O | 323.6